Computed positions (Å), relaxed positions (Å), forces (eV/Å, ±0.009) and work on the way back, half of force times distance (eV), distorted molecules. Atoms in the order of the SMILES, hydrogens last

**O=CC/C=C\CCO**

{"atoms": ["O", "C", "C", "C", "C", "C", "C", "O", "H", "H", "H", "H", "H", "H", "H", "H", "H", "H"],
 "positions": [[-2.08, 1.47, -0.1], [-1.14, 2.07, 0.04], [0.03, 1.8, -0.58], [-0.05, 0.56, -1.32], [0.51, -0.84, -1.2], [1.02, -1.17, 0.17], [0.04, -1.98, 1.18], [-0.75, -0.73, 1.45], [-1.21, 3.15, 0.64], [0.6, 2.82, -0.78], [0.82, 1.43, 0.53], [-0.43, 0.75, -2.19], [0.47, -1.41, -1.89], [1.57, -0.5, 0.85], [1.84, -1.94, -0.07], [-0.51, -2.47, 0.44], [0.59, -2.12, 1.87], [-1.34, -0.4, 0.56]],
 "relaxed_positions": [[-2.21, 1.36, -0.02], [-1.24, 2.06, 0.1], [0.14, 1.7, -0.4], [0.13, 0.55, -1.35], [0.58, -0.69, -1.1], [1.14, -1.19, 0.19], [0.04, -1.79, 1.07], [-0.89, -0.82, 1.5], [-1.31, 3.04, 0.62], [0.56, 2.6, -0.87], [0.74, 1.51, 0.49], [-0.3, 0.74, -2.32], [0.48, -1.42, -1.89], [1.62, -0.39, 0.76], [1.89, -1.95, 0.0], [-0.46, -2.6, 0.53], [0.48, -2.21, 1.97], [-1.39, -0.5, 0.74]],
 "forces": [[-8.18, -5.22, -0.49], [2.16, 8.79, 3.76], [8.39, -0.3, 3.83], [4.37, -6.07, 1.05], [-1.57, 14.54, 11.49], [3.31, -4.37, -0.37], [-6.3, 9.07, -12.09], [-2.91, 0.15, -1.54], [0.41, -2.01, -0.82], [-0.99, -2.52, -0.65], [-2.17, 1.25, -2.68], [-2.25, 0.56, -5.16], [-0.74, -7.58, -8.91], [-0.69, 0.59, -0.95], [-0.58, 0.71, 0.31], [-0.8, -2.56, 0.43], [6.02, -3.25, 9.33], [2.52, -1.78, 3.47]],
 "work": [[0.8], [-0.04], [0.82], [0.41], [1.61], [0.24], [1.53], [0.16], [0.1], [0.33], [0.19], [0.19], [0.03], [0.06], [-0.01], [0.17], [0.28], [0.34]]}

Sum of the work: 7.19 eV. Energy above the relaxed shape: 7.64 eV

**CP(C)/C=C/C=C/C=C/C(C)(C)C**

{"atoms": ["C", "P", "C", "C", "C", "C", "C", "C", "C", "C", "C", "C", "C", "H", "H", "H", "H", "H", "H", "H", "H", "H", "H", "H", "H", "H", "H", "H", "H", "H", "H", "H", "H", "H"],
 "positions": [[-0.05, -2.44, 5.52], [1.28, -1.35, 4.82], [2.71, -2.64, 4.88], [0.81, -1.54, 3.04], [0.64, -0.48, 2.26], [0.26, -0.57, 0.84], [0.06, 0.56, 0.07], [-0.27, 0.51, -1.34], [-0.51, 1.59, -2.06], [-0.9, 1.69, -3.53], [-2.18, 2.47, -3.52], [0.26, 2.41, -4.24], [-1.11, 0.3, -4.08], [-1.04, -1.86, 5.48], [0.19, -2.54, 6.6], [-0.16, -3.43, 5.11], [3.45, -2.23, 4.35], [2.95, -2.78, 5.82], [2.28, -3.59, 4.41], [0.53, -2.56, 2.64], [0.85, 0.49, 2.68], [0.04, -1.5, 0.47], [0.28, 1.6, 0.47], [-0.51, -0.44, -1.72], [-0.27, 2.52, -1.58], [-2.47, 2.63, -4.7], [-1.95, 3.51, -3.13], [-3.02, 2.04, -3.01], [-0.12, 2.55, -5.33], [1.09, 1.85, -4.22], [0.43, 3.34, -3.86], [-1.43, 0.39, -5.15], [-1.99, -0.18, -3.49], [-0.25, -0.34, -4.04]],
 "relaxed_positions": [[-0.05, -2.42, 5.54], [1.27, -1.4, 4.78], [2.63, -2.64, 4.82], [0.79, -1.55, 3.04], [0.65, -0.48, 2.24], [0.25, -0.54, 0.85], [0.1, 0.55, 0.08], [-0.31, 0.51, -1.31], [-0.47, 1.62, -2.05], [-0.89, 1.69, -3.5], [-2.17, 2.53, -3.58], [0.21, 2.39, -4.29], [-1.15, 0.32, -4.1], [-1.0, -1.9, 5.47], [0.18, -2.57, 6.6], [-0.14, -3.4, 5.06], [3.49, -2.25, 4.27], [2.93, -2.81, 5.85], [2.33, -3.59, 4.37], [0.59, -2.54, 2.63], [0.84, 0.51, 2.65], [0.06, -1.53, 0.43], [0.29, 1.53, 0.51], [-0.49, -0.46, -1.74], [-0.28, 2.58, -1.58], [-2.48, 2.65, -4.62], [-2.01, 3.53, -3.16], [-2.98, 2.06, -3.03], [-0.08, 2.51, -5.33], [1.14, 1.82, -4.25], [0.42, 3.39, -3.88], [-1.45, 0.42, -5.14], [-1.95, -0.2, -3.57], [-0.26, -0.31, -4.06]],
 "forces": [[-0.94, 1.7, 1.04], [0.16, -1.55, -0.69], [-5.74, -0.74, -3.38], [-0.34, -1.62, 0.63], [0.05, 0.16, -1.1], [-0.08, 3.77, 0.86], [1.16, -0.03, 0.92], [-0.47, 0.27, 1.51], [0.56, 0.47, -1.09], [0.96, -0.57, 1.97], [-0.09, 2.48, -3.5], [-4.95, -0.87, -3.13], [-2.38, -0.19, -0.34], [1.26, -0.9, -0.08], [-0.15, -0.1, -0.34], [0.09, -0.2, -0.39], [2.89, 1.12, -2.01], [1.27, -0.82, 4.65], [0.9, 1.21, 0.59], [0.54, 1.08, 0.54], [0.0, 0.43, -0.11], [-0.31, -1.94, -0.91], [-0.36, -1.56, -0.31], [-0.09, -1.43, -0.67], [-0.11, 0.65, 0.14], [0.36, -0.25, 2.71], [-0.52, -1.08, -0.35], [-0.07, -0.3, 0.23], [0.95, -0.16, 1.52], [2.9, -1.94, -0.04], [0.49, 2.87, 1.28], [0.2, -0.25, 0.78], [1.5, 0.52, -1.08], [0.37, -0.23, 0.12]],
 "work": [[0.03], [0.05], [0.33], [0.01], [0.01], [0.06], [0.03], [0.03], [0.01], [0.03], [0.18], [0.21], [0.05], [0.04], [0.0], [0.01], [0.13], [0.07], [0.01], [0.02], [0.01], [0.04], [0.05], [0.02], [0.02], [0.1], [0.01], [-0.01], [0.02], [0.1], [0.06], [0.0], [0.07], [-0.01]]}

Sum of the work: 1.81 eV. Energy above the relaxed shape: 1.75 eV